Calculated electron affinities of radicals (isolated molecules, 298.15 K, machine-learned potential, ±1.9 kJ/mol):

radical: anion | electron affinity (kJ/mol)
CN(C)C(C)([O])C#N: CN(C)C(C)([O-])C#N | 289.4
COC(=O)C(C)([O])C#N: COC(=O)C(C)([O-])C#N | 315.9
COCC(C)([O])C#N: COCC(C)([O-])C#N | 285.0